Conformers of Nc1nc(S)cs1, calculated (isolated molecules, atoms numbered as in the SMILES, hydrogens last, machine-learned potential, ±0.4 kJ/mol)

{"conformer": "1", "shape": "H8-N1-C2-N3 -151°; N3-C4-S5-H10 -2°", "delta_e_kj_per_mol": 0.00}
{"conformer": "2", "shape": "H8-N1-C2-N3 18°; N3-C4-S5-H10 -180°", "delta_e_kj_per_mol": 1.55}